# Effects of one substituent, computed (gas phase, 298.15 K, from a machine-learned potential, ±0.5 kcal/mol)

## Bond dissociation enthalpy

{"substituent": "nitro", "molecule": "O=C(CF)c1cccc([N+](=O)[O-])c1", "product": "O=C([CH]F)c1cccc([N+](=O)[O-])c1 + [H]", "bond_dissociation_enthalpy_kcal_per_mol": 90.5}
{"substituent": "acetamido", "molecule": "CC(=O)Nc1cccc(C(=O)CF)c1", "product": "CC(=O)Nc1cccc(C(=O)[CH]F)c1 + [H]", "bond_dissociation_enthalpy_kcal_per_mol": 90.6}
{"substituent": "chloro", "molecule": "O=C(CF)c1cccc(Cl)c1", "product": "O=C([CH]F)c1cccc(Cl)c1 + [H]", "bond_dissociation_enthalpy_kcal_per_mol": 90.7}
{"substituent": "carboxy", "molecule": "O=C(O)c1cccc(C(=O)CF)c1", "product": "O=C(O)c1cccc(C(=O)[CH]F)c1 + [H]", "bond_dissociation_enthalpy_kcal_per_mol": 90.7}
{"substituent": "acetyl", "molecule": "CC(=O)c1cccc(C(=O)CF)c1", "product": "CC(=O)c1cccc(C(=O)[CH]F)c1 + [H]", "bond_dissociation_enthalpy_kcal_per_mol": 90.7}
{"substituent": "methylthio", "molecule": "CSc1cccc(C(=O)CF)c1", "product": "CSc1cccc(C(=O)[CH]F)c1 + [H]", "bond_dissociation_enthalpy_kcal_per_mol": 90.7}
{"substituent": "methoxy", "molecule": "COc1cccc(C(=O)CF)c1", "product": "COc1cccc(C(=O)[CH]F)c1 + [H]", "bond_dissociation_enthalpy_kcal_per_mol": 90.8}
{"substituent": "cyclopropyl", "molecule": "O=C(CF)c1cccc(C2CC2)c1", "product": "O=C([CH]F)c1cccc(C2CC2)c1 + [H]", "bond_dissociation_enthalpy_kcal_per_mol": 91.0}

{"substituent": "dimethylphosphino", "molecule": "COC(O)(CCl)CP(C)C", "product": "[CH2]OC(O)(CCl)CP(C)C + [H]", "bond_dissociation_enthalpy_kcal_per_mol": 95.9}
{"substituent": "4-(trifluoromethyl)phenyl", "molecule": "COC(O)(CCl)Cc1ccc(C(F)(F)F)cc1", "product": "[CH2]OC(O)(CCl)Cc1ccc(C(F)(F)F)cc1 + [H]", "bond_dissociation_enthalpy_kcal_per_mol": 96.8}
{"substituent": "methoxymethyl", "molecule": "COCCC(O)(CCl)OC", "product": "[CH2]OC(O)(CCl)CCOC + [H]", "bond_dissociation_enthalpy_kcal_per_mol": 96.8}
{"substituent": "isopropenyl", "molecule": "C=C(C)CC(O)(CCl)OC", "product": "[CH2]OC(O)(CCl)CC(=C)C + [H]", "bond_dissociation_enthalpy_kcal_per_mol": 97.1}
{"substituent": "carbamoyl", "molecule": "COC(O)(CCl)CC(N)=O", "product": "[CH2]OC(O)(CCl)CC(N)=O + [H]", "bond_dissociation_enthalpy_kcal_per_mol": 97.1}
{"substituent": "nitro", "molecule": "COC(O)(CCl)C[N+](=O)[O-]", "product": "[CH2]OC(O)(CCl)C[N+](=O)[O-] + [H]", "bond_dissociation_enthalpy_kcal_per_mol": 97.9}
{"substituent": "H", "molecule": "COC(C)(O)CCl", "product": "[CH2]OC(C)(O)CCl + [H]", "bond_dissociation_enthalpy_kcal_per_mol": 98.0}

## Deprotonation enthalpy

{"substituent": "bromo", "molecule": "O=C(Br)Cc1ccccc1", "product": "O=C(Br)[CH-]c1ccccc1", "deprotonation_enthalpy_kcal_per_mol": 332.2}
{"substituent": "chloro", "molecule": "O=C(Cl)Cc1ccccc1", "product": "O=C(Cl)[CH-]c1ccccc1", "deprotonation_enthalpy_kcal_per_mol": 335.5}
{"substituent": "acetyl", "molecule": "CC(=O)C(=O)Cc1ccccc1", "product": "CC(=O)C(=O)[CH-]c1ccccc1", "deprotonation_enthalpy_kcal_per_mol": 338.8}
{"substituent": "silyl", "molecule": "O=C([SiH3])Cc1ccccc1", "product": "O=C([SiH3])[CH-]c1ccccc1", "deprotonation_enthalpy_kcal_per_mol": 340.4}
{"substituent": "allyl", "molecule": "C=CCC(=O)Cc1ccccc1", "product": "C=CCC(=O)[CH-]c1ccccc1", "deprotonation_enthalpy_kcal_per_mol": 347.0}
{"substituent": "H", "molecule": "O=CCc1ccccc1", "product": "O=C[CH-]c1ccccc1", "deprotonation_enthalpy_kcal_per_mol": 347.1}
{"substituent": "methoxy", "molecule": "COC(=O)Cc1ccccc1", "product": "COC(=O)[CH-]c1ccccc1", "deprotonation_enthalpy_kcal_per_mol": 352.7}
{"substituent": "dimethylamino", "molecule": "CN(C)C(=O)Cc1ccccc1", "product": "CN(C)C(=O)[CH-]c1ccccc1", "deprotonation_enthalpy_kcal_per_mol": 357.8}